## Reaction energies, computed (gas phase, 298.15 K, ±0.03 eV)

reaction,type,ΔH (eV),Gibbs energy of reaction (eV),log10 K
NCC(=S)CC1CCC1 + [H][H] → CCCCCC(=S)CN,opening of the four-membered ring with hydrogen,-1.354,-1.064,18.0
NCC(=S)CC1CCC1 + [H][H] → CCC(C)CC(=S)CN,opening of the four-membered ring with hydrogen,-1.400,-1.086,18.4
O=C(O)C(=S)CCCl + CO → COC(=O)C(=S)CCCl + O,esterification with methanol,-0.149,-0.110,1.9
O=C(O)C(=S)CCCl + ClCl → O=C(O)C(=S)CC(Cl)Cl + Cl,chlorination of a saturated carbon,-1.137,-1.107,18.7